## Calculated electron affinities of radicals (isolated molecules, 298.15 K, machine-learned potential, ±0.019 eV)

radical          anion             electron affinity (eV)
CN=C[CH]C(=O)OC  CN=C[CH-]C(=O)OC  2.212
CN=C[CH]C(N)=O   CN=C[CH-]C(N)=O   2.105
CN=CCC([NH])=O   CN=CCC([NH-])=O   3.025
CN=C[CH]C=O      CN=C[CH-]C=O      2.339